**Conformers (computed, isolated molecules, atoms numbered as in the SMILES, hydrogens last, ±0.1 kcal/mol)**

C1CC[C@H]2[C@H]3OC[C@H]3C[C@@H]2NC1

| conformer | shape | ΔE (kcal/mol) |
| --- | --- | --- |
| 1 | differs in other angles | 0.00 |
| 2 | differs in other angles | 1.25 |

C1CC[C@H]2[C@H]3OC[C@@H]3C[C@H]2NC1

| conformer | shape | ΔE (kcal/mol) |
| --- | --- | --- |
| 1 | differs in other angles | 0.00 |
| 2 | differs in other angles | 2.28 |

C1CC[C@H]2[C@H](CC[C@H]3COCC[C@H]32)CNC1

| conformer | shape | ΔE (kcal/mol) |
| --- | --- | --- |
| 1 | C3 on C4 axial; C14 on C5 equatorial; C9 on C8 axial; C12 on C13 equatorial; C7 on C8 equatorial; C4 on C13 axial | 0.00 |
| 2 | C3 on C4 equatorial; C14 on C5 axial; C9 on C8 equatorial; C12 on C13 axial; C7 on C8 axial; C4 on C13 equatorial | 0.59 |
| 3 | C3 on C4 axial; C14 on C5 equatorial; C9 on C8 axial; C12 on C13 equatorial; C7 on C8 equatorial; C4 on C13 axial | 1.15 |
| 4 | differs in other angles | 3.02 |
| 5 | differs in other angles | 4.82 |

C1CC[C@H]2[C@H](CC[C@H]3COCC[C@@H]32)CNC1

| conformer | shape | ΔE (kcal/mol) |
| --- | --- | --- |
| 1 | C3 on C4 equatorial; C14 on C5 axial; C9 on C8 equatorial; C12 on C13 equatorial; C7 on C8 equatorial; C4 on C13 equatorial | 0.00 |
| 2 | differs in other angles | 4.71 |

C1CC[C@H]2[C@H]3NCOC[C@H]3CC[C@@H]2SC1

| conformer | shape | ΔE (kcal/mol) |
| --- | --- | --- |
| 1 | differs in other angles | 0.00 |
| 2 | differs in other angles | 0.74 |
| 3 | differs in other angles | 2.96 |
| 4 | differs in other angles | 3.74 |
| 5 | differs in other angles | 6.91 |

C1CC[C@H]2[C@H]3NCOC[C@@H]3CC[C@H]2SC1

| conformer | shape | ΔE (kcal/mol) |
| --- | --- | --- |
| 1 | C3 on C4 axial; N6 on C5 equatorial; C9 on C10 equatorial; S14 on C13 equatorial; C4 on C5 equatorial; C11 on C10 equatorial | 0.00 |
| 2 | differs in other angles | 6.20 |